Calculated enthalpies of isomers (gas phase, 298.15 K)

C11H18O2 (±2 kJ/mol)

isomer: ΔH relative to the lowest isomer listed (kJ/mol)
C=C[C@H](CCO)C[C@H](C=C)[C@H]1CO1: 272.6
CC(=O)C/C=C/[C@H](C=O)C(C)(C)C: 87.3
CC(C)(C)/C=C/[C@H]1C[C@@H]1CC(=O)O: 70.9
O=C(O)[C@@H]1CC[C@@H](C2CCC2)CC1: 0.0

C8H12O2 (±1.9 kJ/mol)

C#C[C@](O)(CC(=C)C)OC: 191.4
CC#CC(O)(O)CC1CC1: 167.9
C#CCCC(O)(O)C1CC1: 158.1
O=C(C[C@H]1CO1)C1CCC1: 142.3
C=CCCC(=C=O)COC: 142.3
C#CCC(O)(O)CC(=C)C: 120.6
CC(C)(C)C(=C=O)CC=O: 38.8
CC(=O)CC(=O)CC1CC1: 28.3
CCCC(=C=O)CC(C)=O: 22.6
CC(=O)CC(=C=O)C(C)C: 16.1
CCC[C@H](O)c1ccco1: 6.9
CC(C)(C)CC(=C=O)C=O: 0.0

C7H11F3N2O2 (±1 kJ/mol)

CC(=O)NCN(C)/C=C/OC(F)(F)F: 2.8
CC(=O)NCN(C)/C=C\OC(F)(F)F: 0.0

C12H14O3 (±3 kJ/mol)

COc1ccc([C@H]2C(=O)OC[C@@H]2C)cc1: 39.8
Cc1ccc([C@H]2COC(=O)[C@@H]2CO)cc1: 0.0